# Computed geometry of CC[C@H]1C[C@H]2CCC[C@@H]1C2, C10H18 (gas phase, Å, at the energy minimum)

28
CC[C@H]1C[C@H]2CCC[C@@H]1C2
C 2.348 -1.474 -1.295
C 1.879 -0.786 -0.020
C 0.402 -1.018 0.267
C -0.105 -0.420 1.607
C -1.472 0.221 1.287
C -1.330 1.708 0.956
C -0.245 1.938 -0.097
C -0.326 0.938 -1.254
C -0.596 -0.496 -0.787
C -1.899 -0.518 0.015
H 3.416 -1.333 -1.452
H 2.154 -2.546 -1.249
H 1.828 -1.083 -2.170
H 2.086 0.284 -0.081
H 2.459 -1.160 0.828
H 0.253 -2.102 0.311
H -0.210 -1.203 2.358
H 0.596 0.315 2.008
H -2.184 0.092 2.103
H -1.090 2.277 1.857
H -2.292 2.079 0.591
H 0.731 1.854 0.383
H -0.305 2.957 -0.482
H -1.139 1.225 -1.927
H 0.593 0.985 -1.842
H -0.633 -1.155 -1.655
H -2.730 -0.032 -0.499
H -2.188 -1.547 0.241

Rotational constants (GHz): 2.185, 1.090, 1.001